Calculated enthalpies of homolysis (gas phase, 298.15 K, from a machine-learned potential, ±2 kJ/mol)

**O=CCC(O)C(O)c1ccncc1**

bond	radicals formed	enthalpy of homolysis (kJ/mol)
C-H	O=CCC(O)C(O)c1[c]cncc1 + [H] (hydrogen atom)	472.0
O-H	[O]C(c1ccncc1)C(O)CC=O + [H] (hydrogen atom)	458.9
O-H	[O]C(CC=O)C(O)c1ccncc1 + [H] (hydrogen atom)	458.8
C-H	O=CCC(O)C(O)c1c[c]ncc1 + [H] (hydrogen atom)	449.7
C-C	O=CCC(O)[CH]O + [c]1ccncc1	417.3
C-O	O=CC[CH]C(O)c1ccncc1 + [OH] (hydroxyl radical)	412.1
C-H	O=CC[C](O)C(O)c1ccncc1 + [H] (hydrogen atom)	397.7
C-H	O=C[CH]C(O)C(O)c1ccncc1 + [H] (hydrogen atom)	389.1
C-H	O=[C]CC(O)C(O)c1ccncc1 + [H] (hydrogen atom)	379.3
C-O	O=CCC(O)[CH]c1ccncc1 + [OH] (hydroxyl radical)	367.3
C-C	[CH]=O (formyl radical) + [CH2]C(O)C(O)c1ccncc1	362.6
C-C	[CH2]C=O + O[CH]C(O)c1ccncc1	349.6
C-H	O=CCC(O)[C](O)c1ccncc1 + [H] (hydrogen atom)	349.5
C-C	O=CC[CH]O + O[CH]c1ccncc1	310.7

**C#Cc1cc2cccc(C(C)=O)c2[nH]1**

bond	radicals formed	enthalpy of homolysis (kJ/mol)
C-C	[C]#C + CC(=O)c1cccc2c[c][nH]c12	613.5
C-H	[C]#Cc1cc2cccc(C(C)=O)c2[nH]1 + [H] (hydrogen atom)	522.5
C-H	C#Cc1[c]c2cccc(C(C)=O)c2[nH]1 + [H] (hydrogen atom)	505.2
C-H	C#Cc1cc2c[c]cc(C(C)=O)c2[nH]1 + [H] (hydrogen atom)	474.4
C-H	C#Cc1cc2[c]ccc(C(C)=O)c2[nH]1 + [H] (hydrogen atom)	473.4
C-H	C#Cc1cc2cc[c]c(C(C)=O)c2[nH]1 + [H] (hydrogen atom)	470.1
C-C	C#Cc1cc2ccc[c]c2[nH]1 + C[C]=O (acetyl radical)	435.7
N-H	C#CC1=Cc2cccc(C(C)=O)c2[N]1 + [H] (hydrogen atom)	414.0
C-H	C#Cc1cc2cccc(C([CH2])=O)c2[nH]1 + [H] (hydrogen atom)	404.3
C-C	C#Cc1cc2cccc([C]=O)c2[nH]1 + [CH3] (methyl radical)	362.5